Bond dissociation enthalpies, computed (gas phase, 298.15 K, ±1.8 kJ/mol):

CS(=O)C=CCl

bond: radicals formed | bond dissociation enthalpy (kJ/mol)
C-H: CS(=O)[C]=CCl + hydrogen atom ([H]) | 459
C-H: CS(=O)C=[C]Cl + hydrogen atom ([H]) | 456
C-H: [CH2]S(=O)C=CCl + hydrogen atom ([H]) | 429
C-Cl: [CH]=CS(C)=O + chlorine atom ([Cl]) | 391
C-S: C[S]=O + [CH]=CCl | 269
C-S: methyl radical ([CH3]) + O=[S]C=CCl | 214

N=C(S)CCN

N-H: [NH]CCC(=N)S + hydrogen atom ([H]) | 417
C-H: N=C(S)[CH]CN + hydrogen atom ([H]) | 389
N-H: [N]=C(S)CCN + hydrogen atom ([H]) | 385
C-H: N=C(S)C[CH]N + hydrogen atom ([H]) | 384
C-C: N=[C]S + [CH2]CN | 368
C-N: [CH2]CC(=N)S + amino radical ([NH2]) | 362
S-H: N=C([S])CCN + hydrogen atom ([H]) | 354
C-C: [CH2]C(=N)S + [CH2]N | 319
C-S: N=[C]CCN + sulfanyl radical ([SH]) | 316

N#Cn1nnnc1F

C-F: N#Cn1[c]nnn1 + fluorine atom ([F]) | 538
C-N: [C]#N + FC1=NN=N[N]1 | 426